**Reaction energies (calculated, isolated molecules, 298.15 K, from a machine-learned potential, ±0.9 kcal/mol)**

reaction	type	heat of reaction (kcal/mol)
CC(C)c1cccc(Cc2ccccc2)n1 + chlorine, ClCl -> CC(C)(Cl)c1cccc(Cc2ccccc2)n1 + hydrogen chloride, Cl	chlorination of a saturated carbon	-30.9
CC(C)c1cccc(Cc2ccccc2)n1 + nitric acid, O[N+](=O)[O-] -> CC(C)c1cccc(Cc2cccc([N+](=O)[O-])c2)n1 + water, O	nitration of the aromatic ring with nitric acid	-31.3
CC(C)c1cccc(Cc2ccccc2)n1 + chlorine, ClCl -> CC(C)c1nc(Cc2ccccc2)ccc1Cl + hydrogen chloride, Cl	chlorination of the aromatic ring	-28.0
CC(C)c1cccc(Cc2ccccc2)n1 + methane, C -> propane, CCC + Cc1cccc(Cc2ccccc2)n1	exchange of groups with methane	4.8
CC(C)c1cccc(Cc2ccccc2)n1 + chlorine, ClCl -> CC(C)c1cccc(C(Cl)c2ccccc2)n1 + hydrogen chloride, Cl	chlorination of a saturated carbon	-27.9
CC(C)c1cccc(Cc2ccccc2)n1 + chlorine, ClCl -> CC(C)c1cccc(Cc2ccc(Cl)cc2)n1 + hydrogen chloride, Cl	chlorination of the aromatic ring	-29.6
CC(C)c1cccc(Cc2ccccc2)n1 + nitric acid, O[N+](=O)[O-] -> CC(C)c1nc(Cc2ccccc2)ccc1[N+](=O)[O-] + water, O	nitration of the aromatic ring with nitric acid	-26.5